# Bond lengths and angles, computed (gas phase, atoms numbered as in the SMILES, hydrogens last)

## NC(=O)c1ccc2nc(C(N)=O)[nH]c2c1

bond: length (Å)
N1-C2: 1.366
C2=O3: 1.217
C2-C4: 1.496
C4:C5: 1.412
C5:C6: 1.382
C6:C7: 1.397
C7:N8: 1.382
N8:C9: 1.311
C9-C10: 1.485
C10-N11: 1.345
C10=O12: 1.219
C9:N13: 1.358
N13:C14: 1.374
C14:C15: 1.389
C15:C4: 1.387
C14:C7: 1.409

angle: value (degrees)
N1-C2-O3: 121.9
N1-C2-C4: 116.3
O3-C2-C4: 121.9
C2-C4-C5: 122.4
C2-C4-C15: 116.4
C5-C4-C15: 121.2
C4-C5-C6: 121.7
C5-C6-C7: 117.7
C6-C7-N8: 129.8
C6-C7-C14: 120.0
N8-C7-C14: 110.3
C7-N8-C9: 104.1
N8-C9-C10: 126.2
N8-C9-N13: 114.1

## C=C(C)/C=C\c1ccc(OC)cc1

bond: length (Å)
C1=C2: 1.343
C2-C3: 1.503
C2-C4: 1.466
C4=C5: 1.345
C5-C6: 1.474
C6:C7: 1.390
C7:C8: 1.395
C8:C9: 1.391
C9-O10: 1.359
O10-C11: 1.414
C9:C12: 1.397
C12:C13: 1.382
C13:C6: 1.401

angle: value (degrees)
C1-C2-C3: 120.2
C1-C2-C4: 117.9
C3-C2-C4: 121.7
C2-C4-C5: 130.4
C4-C5-C6: 128.8
C5-C6-C7: 121.6
C5-C6-C13: 120.4
C7-C6-C13: 117.9
C6-C7-C8: 121.7
C7-C8-C9: 119.4
C8-C9-O10: 124.6
C8-C9-C12: 119.7
O10-C9-C12: 115.7
C9-O10-C11: 116.9

## OCO/N=C/[C@H]1CC[C@H]2CC[C@H]([C@@H](O)c3cccnc3)C[C@@H]21

bond: length (Å)
O1-C2: 1.391
C2-O3: 1.414
O3-N4: 1.402
N4=C5: 1.273
C5-C6: 1.493
C6-C7: 1.554
C7-C8: 1.551
C8-C9: 1.528
C9-C10: 1.518
C10-C11: 1.532
C11-C12: 1.530
C12-C13: 1.525
C13-O14: 1.425
C13-C15: 1.507
C15:C16: 1.394
C16:C17: 1.386
C17:C18: 1.392
C18:N19: 1.334
N19:C20: 1.337
C12-C21: 1.530
C21-C22: 1.514
C22-C6: 1.523
C22-C9: 1.523
C20:C15: 1.391

angle: value (degrees)
O1-C2-O3: 112.8
C2-O3-N4: 106.7
O3-N4-C5: 111.6
N4-C5-C6: 120.1
C5-C6-C7: 113.1
C5-C6-C22: 115.7
C7-C6-C22: 103.4
C6-C7-C8: 105.7
C7-C8-C9: 104.9
C8-C9-C10: 118.2
C8-C9-C22: 102.7
C10-C9-C22: 110.9
C9-C10-C11: 110.3
C10-C11-C12: 111.8

## OCO/N=C/[C@H]1CC[C@H]2CC[C@@H]([C@@H](O)c3cccnc3)C[C@@H]21

bond: length (Å)
O1-C2: 1.377
C2-O3: 1.423
O3-N4: 1.397
N4=C5: 1.275
C5-C6: 1.499
C6-C7: 1.566
C7-C8: 1.539
C8-C9: 1.521
C9-C10: 1.514
C10-C11: 1.533
C11-C12: 1.540
C12-C13: 1.543
C13-O14: 1.423
C13-C15: 1.503
C15:C16: 1.391
C16:C17: 1.388
C17:C18: 1.389
C18:N19: 1.335
N19:C20: 1.334
C12-C21: 1.541
C21-C22: 1.518
C22-C6: 1.533
C22-C9: 1.522
C20:C15: 1.391

angle: value (degrees)
O1-C2-O3: 113.8
C2-O3-N4: 109.1
O3-N4-C5: 110.7
N4-C5-C6: 120.6
C5-C6-C7: 112.3
C5-C6-C22: 114.8
C7-C6-C22: 104.5
C6-C7-C8: 105.6
C7-C8-C9: 103.1
C8-C9-C10: 119.1
C8-C9-C22: 101.9
C10-C9-C22: 109.7
C9-C10-C11: 109.4
C10-C11-C12: 115.9